**Computed enthalpies of isomers (gas phase, 298.15 K)**

**C14H21N5O (±0.3 kcal/mol)**

isomer: relative enthalpy (kcal/mol)
O=C(N[C@@H]1C[C@@H]2NCN[C@@H]3CCC[C@@]23C1)n1cccn1: 0.0
O=C(N[C@@H]1C[C@@H]2NCN[C@H]3CCC[C@]32C1)n1cccn1: 0.5
O=C(N[C@@H]1C[C@@H]2NCN[C@@H]3CCC[C@]23C1)n1cccn1: 1.2
O=C(N[C@@H]1C[C@@H]2NCN[C@H]3CCC[C@@]32C1)n1cccn1: 24.2

**C8H9F3O (±0.5 kcal/mol)**

O=C=C(CC(F)(F)F)C1CCC1: 0.0
CC(=O)CCC=C=CC(F)(F)F: 0.5
O=C=C(CC1CCC1)C(F)(F)F: 3.0
C=CCCC=C=COC(F)(F)F: 22.8
FC(F)(F)OCC=C=CC1CC1: 24.9
FC(F)(F)OC#CCC1CCC1: 36.9

**C6H11NS (±0.4 kcal/mol)**

C1C[C@@H]2SCC[C@@H]2N1: 0.0
CSCCCCC#N: 3.0
C=C(C)C/C(S)=N/C: 16.4
C=C[C@@H]1CNS[C@H]1C: 20.8
N=C(CS)C1CCC1: 22.9
CS/C=C(\N)C1CC1: 26.0
NCCC(=S)C1CC1: 27.6
CN(C)/C=C/C=C\S: 28.4
C=CN[C@@H](C=C)SC: 30.5
CC#CC[C@@H](S)CN: 34.8
CS[C@@H]1C[N@@]1C1CC1: 51.4
CS[C@@H]1C=C1N(C)C: 62.8

**C16H30N6OS (±0.3 kcal/mol)**

CN[C@@](CN)(CCc1nnno1)[C@@H]1C[C@H]2CC[C@H](N(C)C)C[C@@H]2S1: 0.0
CN[C@@](CN)(CCc1nnno1)[C@@H]1C[C@@H]2CC[C@H](N(C)C)C[C@H]2S1: 0.1
CN[C@@](CN)(CCc1nnno1)[C@@H]1C[C@@H]2CC[C@@H](N(C)C)C[C@H]2S1: 0.1
CN[C@@](CN)(CCc1nnno1)[C@@H]1C[C@@H]2CC[C@@H](N(C)C)C[C@@H]2S1: 0.7

**C8H14N2O2 (±0.2 kcal/mol)**

CC(=O)CN(C)/C=C\NC(C)=O: 0.0
CC(=O)CN(C)/C=C/NC(C)=O: 2.0

**C13H21N3OSi (±0.3 kcal/mol)**

C[Si](C)(C)[C@@H]1COC[C@H](/C=N/c2ncccn2)C1: 0.0
C[Si](C)(C)[C@@H]1COC[C@H](/C=N\c2ncccn2)C1: 1.8
C[Si](C)(C)[C@@H]1COC[C@@H](/C=N\c2ncccn2)C1: 1.9

**C9H7Cl2N (±0.2 kcal/mol)**

Cl/C=C/C=N/c1ccc(Cl)cc1: 0.0
Cl/C=C\C=N\c1ccc(Cl)cc1: 1.8
Cl/C=C/C=N\c1ccc(Cl)cc1: 2.7
Cl/C=C\C=N/c1ccc(Cl)cc1: 2.9

**C14H15Cl (±0.2 kcal/mol)**

ClC/C=C/C=C/C=C/Cc1ccccc1: 0.0
ClC/C=C/C=C\C=C\Cc1ccccc1: 1.1
ClC/C=C/C=C/C=C\Cc1ccccc1: 1.3
ClC/C=C/C=C\C=C/Cc1ccccc1: 2.9